Computed geometry of OCC[C@]12CCCC[C@@H]1CCC2, C11H20O (isolated molecules, Å, at the energy minimum)

Rotational constants (GHz): 1.070, 0.848, 0.611

32
C11H20O
H 2.873 0.239 2.143
H 1.268 -1.309 -1.545
H -1.185 -2.220 -1.502
H -1.870 -4.026 -0.182
H 2.875 1.271 0.726
H -2.886 1.124 -0.767
H 0.720 2.012 -0.249
C -1.272 1.914 0.484
H 1.754 -1.557 0.891
C -1.912 1.595 -0.892
H -1.825 1.434 1.293
C -0.901 -2.354 -0.454
C 2.304 0.498 1.250
H 1.807 0.359 -1.491
H -1.254 2.982 0.696
C -0.854 -1.019 0.261
O -1.862 -3.157 0.223
C 0.131 1.327 0.377
C 1.327 -0.429 -0.901
H -0.455 -1.191 1.261
H 0.412 0.402 2.308
H 1.081 2.016 2.185
H 3.182 -1.041 0.022
H -0.287 1.206 -2.296
H -1.886 -0.691 0.395
C -0.925 0.643 -1.611
C -0.057 0.065 -0.486
H -2.073 2.500 -1.476
C 2.186 -0.722 0.333
C 0.942 1.083 1.636
H -1.437 -0.119 -2.198
H 0.078 -2.839 -0.431